Geometry and vibrations (calculated, isolated molecules, Å, at the energy minimum)

CC/C=C/C=C\C=C/NC(C)=O, C10H15NO:

27
CC/C=C/C=C\C=C/NC(C)=O
C -1.119 0.135 0.655
H 2.457 1.841 1.148
C -4.785 -1.762 -1.734
H -5.532 -1.199 -1.174
C -3.033 -1.237 -0.024
H -1.786 0.691 1.304
H -2.967 -2.872 -1.375
H -1.101 -1.529 -0.763
H 0.461 1.331 1.262
C -3.711 -2.318 -0.801
H 5.281 2.325 2.292
C 1.219 -0.117 -0.172
H -4.344 -1.092 -2.471
C 0.182 0.499 0.625
H -5.297 -2.565 -2.264
H 3.968 3.368 1.725
C 4.804 2.748 1.409
C -1.727 -0.939 -0.103
H 3.245 -0.245 -0.804
O 5.175 1.020 -0.202
H -3.662 -0.641 0.634
C 4.388 1.619 0.502
H -4.173 -3.026 -0.109
C 2.512 0.256 -0.191
H 0.956 -0.948 -0.809
H 5.537 3.359 0.890
N 3.053 1.298 0.551

Harmonic vibrations (cm^-1): 17, 33, 38, 58, 67, 124, 127, 150, 167, 207, 235, 283, 345, 408, 432, 454, 488, 550, 569, 610, 628, 720, 761, 790, 796, 857, 922, 954, 961, 979, 1000, 1002, 1013, 1044, 1058, 1094, 1119, 1154, 1200, 1256, 1262, 1274, 1294, 1317, 1337, 1360, 1391, 1407, 1413, 1469, 1480, 1490, 1497, 1506, 1513, 1520, 1630, 1694, 1698, 1769, 3028, 3039, 3056, 3075, 3115, 3121, 3127, 3133, 3141, 3160, 3160, 3166, 3206, 3236, 3662
Zero-point energy: 607 kJ/mol
Entropy at 298.15 K (vibrations below 60 cm^-1 counted as 60): 504.7 J/(mol K)
Rotational constants (GHz): 3.946, 0.222, 0.213

CC/C=C/C=C\C=C\NC(C)=O, C10H15NO:

27
CC/C=C/C=C\C=C\NC(C)=O
H 0.667 2.617 -1.740
C -1.386 -2.229 2.078
C 1.208 0.662 -2.146
H -1.213 -3.302 2.086
H 0.949 4.332 -4.319
C 0.627 -1.365 -0.921
H -1.495 -3.018 4.714
C 0.569 0.065 -1.127
C 1.836 2.622 -3.428
C -1.636 -1.949 4.557
C 0.019 -2.054 0.069
H 2.619 4.553 -3.811
H 1.222 -1.921 -1.636
H -3.230 -2.131 3.128
H -2.368 -0.606 3.030
H 1.796 0.118 -2.871
H -2.286 -1.575 5.347
H -0.665 -1.467 4.654
C -0.814 -1.492 1.114
H 1.315 4.568 -2.603
H -0.987 -0.422 1.116
N 1.184 2.032 -2.372
C -2.236 -1.679 3.178
O 2.483 1.980 -4.229
C 1.666 4.116 -3.528
H 0.159 -3.128 0.098
H -0.005 0.672 -0.437

Harmonic vibrations (cm^-1): 25, 32, 41, 60, 77, 125, 128, 159, 180, 201, 257, 288, 299, 374, 421, 447, 500, 513, 527, 607, 626, 687, 768, 792, 852, 858, 921, 952, 954, 985, 1006, 1007, 1022, 1057, 1069, 1096, 1140, 1184, 1212, 1248, 1254, 1275, 1305, 1312, 1315, 1348, 1359, 1406, 1413, 1444, 1478, 1489, 1496, 1506, 1513, 1534, 1637, 1696, 1701, 1765, 3026, 3038, 3056, 3072, 3114, 3120, 3127, 3134, 3146, 3155, 3159, 3163, 3173, 3218, 3645
Zero-point energy: 606 kJ/mol
Entropy at 298.15 K (vibrations below 60 cm^-1 counted as 60): 505.5 J/(mol K)
Rotational constants (GHz): 2.649, 0.227, 0.213

CC/C=C/C=C/C=C/OC(F)(F)F, C9H11F3O:

24
CC/C=C/C=C/C=C/OC(F)(F)F
H 0.269 -1.494 0.523
C -3.265 -1.671 -1.727
H 2.313 -0.400 1.430
O 3.971 1.514 1.748
F 5.754 2.424 2.544
C 0.835 0.481 0.085
H 2.640 2.501 0.459
H -4.420 -2.853 -0.321
H 0.585 1.388 -0.456
H -4.612 -1.113 -0.125
C 4.713 2.636 1.766
C -1.186 -0.599 -0.817
C -4.500 -1.909 -0.861
C 0.020 -0.586 -0.018
C -2.007 -1.655 -0.921
C 2.827 1.566 0.966
H -3.203 -2.459 -2.482
H -5.403 -1.945 -1.468
F 5.148 2.973 0.551
C 2.040 0.493 0.882
F 4.033 3.684 2.237
H -3.361 -0.726 -2.264
H -1.765 -2.561 -0.372
H -1.426 0.311 -1.359

Harmonic vibrations (cm^-1): 6, 37, 44, 57, 98, 121, 144, 188, 208, 237, 254, 292, 359, 392, 424, 451, 466, 528, 553, 625, 649, 704, 781, 797, 834, 886, 906, 920, 925, 968, 1016, 1034, 1094, 1130, 1135, 1174, 1196, 1207, 1235, 1256, 1282, 1307, 1323, 1328, 1330, 1342, 1361, 1394, 1414, 1490, 1506, 1513, 1649, 1699, 1715, 3028, 3039, 3074, 3115, 3122, 3128, 3137, 3144, 3150, 3181, 3214
Zero-point energy: 486 kJ/mol
Entropy at 298.15 K (vibrations below 60 cm^-1 counted as 60): 499.6 J/(mol K)
Rotational constants (GHz): 3.721, 0.164, 0.163

CC/C=C/C=C\C=C/OC(F)(F)F, C9H11F3O:

24
CC/C=C/C=C\C=C/OC(F)(F)F
C 2.444 1.018 -1.640
C -1.954 -1.209 1.254
H -2.398 -0.080 3.756
C -1.916 -1.850 2.602
H -0.882 -1.907 2.947
C 0.061 0.454 -1.383
H -2.759 -1.596 4.587
C -0.966 -0.077 -0.685
F 4.212 1.143 -3.740
F 2.884 2.555 -4.682
H 3.468 1.047 -1.303
H 0.082 -0.774 1.102
F 3.864 3.051 -2.828
H -2.926 -1.137 0.774
H 1.707 0.081 0.023
C 1.438 0.493 -0.938
H -2.282 -2.877 2.525
C 3.279 2.072 -3.522
C -0.885 -0.705 0.618
H -0.146 0.890 -2.351
H -3.804 -1.030 3.286
H -1.953 -0.039 -1.132
O 2.202 1.573 -2.889
C -2.769 -1.095 3.620

Harmonic vibrations (cm^-1): 14, 27, 42, 65, 100, 122, 129, 170, 192, 226, 281, 336, 408, 438, 443, 459, 527, 554, 620, 626, 665, 740, 762, 786, 802, 862, 902, 921, 923, 973, 1003, 1012, 1045, 1093, 1106, 1140, 1192, 1209, 1248, 1265, 1276, 1286, 1314, 1322, 1341, 1360, 1404, 1414, 1478, 1490, 1506, 1514, 1628, 1696, 1708, 3029, 3040, 3075, 3116, 3122, 3129, 3155, 3163, 3193, 3210, 3236
Zero-point energy: 488 kJ/mol
Entropy at 298.15 K (vibrations below 60 cm^-1 counted as 60): 496.3 J/(mol K)
Rotational constants (GHz): 3.008, 0.191, 0.188

CC/C=C/C=C/C=C/Oc1ccccc1, C14H16O:

31
CC/C=C/C=C/C=C/Oc1ccccc1
C 1.629 0.931 2.660
H 4.325 2.938 5.611
C 2.542 0.748 3.625
C -1.908 -1.277 -3.220
H -5.237 -0.976 -2.749
C 1.436 0.028 1.546
O -0.689 -1.229 -2.591
C 4.168 2.288 4.751
C 0.326 -0.664 -0.545
H 2.064 -0.857 1.509
C -3.091 -1.709 -5.261
H 2.626 1.143 5.711
C -0.577 -0.416 -1.500
C -4.302 -1.148 -3.264
C -1.893 -1.610 -4.570
H 4.320 2.874 3.846
H 3.185 -0.127 3.574
H -3.079 -1.967 -6.310
H -1.217 0.459 -1.497
C 2.766 1.681 4.770
C -4.301 -1.473 -4.614
C 0.531 0.232 0.568
H -0.090 1.121 0.609
H -5.232 -1.548 -5.156
H 2.017 2.473 4.743
H 0.986 1.805 2.700
H 0.928 -1.562 -0.614
H -3.115 -0.832 -1.498
H 4.929 1.508 4.776
H -0.943 -1.784 -5.054
C -3.108 -1.053 -2.555

Harmonic vibrations (cm^-1): 19, 32, 42, 52, 92, 114, 149, 187, 196, 231, 238, 285, 292, 358, 397, 420, 426, 466, 505, 535, 578, 622, 629, 704, 769, 784, 812, 837, 838, 857, 887, 910, 918, 930, 970, 981, 999, 1016, 1018, 1033, 1044, 1094, 1098, 1128, 1136, 1167, 1173, 1189, 1198, 1240, 1267, 1277, 1301, 1322, 1326, 1330, 1334, 1349, 1355, 1391, 1412, 1490, 1492, 1506, 1513, 1530, 1639, 1642, 1654, 1697, 1707, 3028, 3038, 3074, 3114, 3121, 3127, 3134, 3137, 3146, 3164, 3178, 3186, 3194, 3205, 3210, 3215
Zero-point energy: 684 kJ/mol
Entropy at 298.15 K (vibrations below 60 cm^-1 counted as 60): 518.3 J/(mol K)
Rotational constants (GHz): 3.169, 0.132, 0.128

CC/C=C/C=C/C=C\Oc1ccccc1, C14H16O:

31
CC/C=C/C=C/C=C\Oc1ccccc1
H 4.734 -3.400 1.851
C -3.060 2.627 -1.292
C 2.934 -4.403 1.186
H 0.405 -0.196 -0.193
C -3.238 4.199 -3.118
C 0.071 -0.346 0.827
H -3.525 1.962 -0.580
C -1.063 3.545 -2.302
O -0.841 2.010 -0.536
H 0.204 -1.540 2.553
C -0.864 0.615 1.365
H -3.846 4.775 -3.801
C 4.252 -4.371 1.957
H 3.116 -4.217 0.127
C -1.849 4.276 -3.181
C 1.471 -2.367 1.000
H 0.015 3.597 -2.328
H -2.016 2.395 1.134
H -4.912 3.296 -2.126
H -1.375 4.914 -3.913
C 0.536 -1.398 1.529
C -1.313 1.692 0.708
H 1.632 -3.522 2.737
C -1.675 2.728 -1.357
H -1.227 0.476 2.375
C 1.954 -3.401 1.705
H 2.502 -5.404 1.263
H 4.085 -4.545 3.020
H 1.790 -2.233 -0.029
H 4.937 -5.136 1.594
C -3.836 3.373 -2.175

Harmonic vibrations (cm^-1): 21, 30, 42, 57, 97, 107, 134, 163, 214, 230, 261, 278, 304, 383, 419, 421, 466, 489, 515, 531, 576, 622, 703, 712, 769, 775, 789, 830, 841, 863, 889, 912, 918, 931, 966, 982, 1000, 1016, 1018, 1032, 1039, 1052, 1094, 1098, 1132, 1152, 1171, 1187, 1198, 1237, 1257, 1279, 1296, 1319, 1324, 1327, 1336, 1353, 1370, 1413, 1435, 1490, 1491, 1506, 1513, 1530, 1635, 1641, 1653, 1695, 1702, 3027, 3037, 3074, 3113, 3120, 3126, 3135, 3143, 3168, 3176, 3185, 3193, 3196, 3204, 3210, 3215
Zero-point energy: 685 kJ/mol
Entropy at 298.15 K (vibrations below 60 cm^-1 counted as 60): 517.8 J/(mol K)
Rotational constants (GHz): 2.010, 0.150, 0.145